## Proton affinity by substituent, calculated (gas phase, 298.15 K, ±0.5 kcal/mol)

substituent: molecule, product, proton affinity (kcal/mol)
hydroxy: CC(=O)C1CCN(O)CC1, CC(=O)C1CC[NH+](O)CC1, 219.6
H: CC(=O)C1CCNCC1, CC(=O)C1CC[NH2+]CC1, 231.2
phenyl: CC(=O)C1CCN(c2ccccc2)CC1, CC(=O)C1CC[NH+](c2ccccc2)CC1, 228.5
benzyl: CC(=O)C1CCN(Cc2ccccc2)CC1, CC(=O)C1CC[NH+](Cc2ccccc2)CC1, 237.3
bromo: CC(=O)C1CCN(Br)CC1, CC(=O)C1CC[NH+](Br)CC1, 220.8
amino: CC(=O)C1CCN(N)CC1, CC(=O)C1CC[NH+](N)CC1, 229.2
trifluoromethyl: CC(=O)C1CCN(C(F)(F)F)CC1, CC(=O)C1CC[NH+](C(F)(F)F)CC1, 213.0
chloro: CC(=O)C1CCN(Cl)CC1, CC(=O)C1CC[NH+](Cl)CC1, 219.5